Enthalpies of homolysis (calculated, isolated molecules, 298.15 K, from a machine-learned potential, ±1.8 kJ/mol):

C#COCc1nnsn1

bond	radicals formed	enthalpy of homolysis (kJ/mol)
C-O	C#C[O] + [CH2]c1nnsn1	159
C-H	C#CO[CH]c1nnsn1 + hydrogen atom, [H]	370
C-C	C#CO[CH2] + [c]1nnsn1	443
C-O	[C]#C + [O]Cc1nnsn1	473
C-H	[C]#COCc1nnsn1 + hydrogen atom, [H]	530

NCNC(=S)NS

bond	radicals formed	enthalpy of homolysis (kJ/mol)
N-S	[NH]C(=S)NCN + sulfanyl radical, [SH]	263
S-H	NCNC(=S)N[S] + hydrogen atom, [H]	298
C-N	NCN[C]=S + [NH]S	317
C-N	[CH2]N + [NH]C(=S)NS	338
C-N	amino radical, [NH2] + [CH2]NC(=S)NS	350
N-H	NCNC(=S)[N]S + hydrogen atom, [H]	356
C-H	N[CH]NC(=S)NS + hydrogen atom, [H]	392
C-N	[NH]CN + S=[C]NS	396
N-H	NC[N]C(=S)NS + hydrogen atom, [H]	426
N-H	[NH]CNC(=S)NS + hydrogen atom, [H]	426

C#CC(C)CCC

bond	radicals formed	enthalpy of homolysis (kJ/mol)
C-C	C#C[CH]C + [CH2]CC	325
C-C	C#C[CH]CCC + methyl radical, [CH3]	329
C-H	C#C[C](C)CCC + hydrogen atom, [H]	363
C-C	C#CC(C)C[CH2] + methyl radical, [CH3]	375
C-C	C#CC([CH2])C + ethyl radical, [CH2]C	377
C-H	C#CC(C)C[CH]C + hydrogen atom, [H]	414
C-H	C#CC(C)[CH]CC + hydrogen atom, [H]	419
C-H	C#CC(C)CC[CH2] + hydrogen atom, [H]	424
C-H	C#CC([CH2])CCC + hydrogen atom, [H]	429
C-C	[C]#C + C[CH]CCC	518
C-H	[C]#CC(C)CCC + hydrogen atom, [H]	557

O=[N+]([O-])C(Br)CO

bond	radicals formed	enthalpy of homolysis (kJ/mol)
C-N	O=[N+][O-] + OC[CH]Br	229
C-Br	O=[N+]([O-])[CH]CO + bromine atom, [Br]	261
C-C	O=[N+]([O-])[CH]Br + [CH2]O	351
C-O	[CH2]C(Br)[N+](=O)[O-] + hydroxyl radical, [OH]	387
C-H	O=[N+]([O-])C(Br)[CH]O + hydrogen atom, [H]	390
C-H	O=[N+]([O-])[C](Br)CO + hydrogen atom, [H]	393
O-H	[O]CC(Br)[N+](=O)[O-] + hydrogen atom, [H]	446